Distorted molecules: calculated positions (Å) and forces (kcal/mol/Å, ±0.2); atoms in the order of the SMILES, hydrogens last

## CC(C)(C)/C=C\C[SiH3]

Energy above the relaxed shape: 5.3 kcal/mol

| atom | x (Å) | y (Å) | z (Å) | Fx (kcal/mol/Å) | Fy (kcal/mol/Å) | Fz (kcal/mol/Å) |
| --- | --- | --- | --- | --- | --- | --- |
| C1 | 1.363 | 1.383 | -0.798 | 0.7 | -18.7 | 7.6 |
| C2 | 1.093 | -0.163 | -0.544 | -8.5 | 31.5 | -33.0 |
| C3 | 2.135 | -0.967 | -1.325 | -4.5 | 16.8 | -8.9 |
| C4 | 1.245 | -0.452 | 0.919 | 17.5 | -18.4 | 14.9 |
| C5 | -0.297 | -0.540 | -1.106 | 42.7 | 9.5 | 15.5 |
| C6 | -1.472 | -0.100 | -0.709 | -53.6 | -5.4 | -3.4 |
| C7 | -1.883 | 0.825 | 0.408 | 40.4 | -18.3 | 15.0 |
| Si8 | -2.649 | -0.133 | 1.847 | -9.7 | -7.4 | -6.1 |
| H9 | 2.391 | 1.613 | -0.459 | -12.6 | 0.8 | 0.4 |
| H10 | 1.322 | 1.617 | -1.864 | -2.9 | -2.0 | 1.2 |
| H11 | 0.621 | 2.014 | -0.272 | 12.9 | -7.5 | -5.8 |
| H12 | 1.972 | -2.017 | -1.153 | -0.1 | -12.1 | -2.0 |
| H13 | 3.130 | -0.711 | -0.980 | 5.8 | 0.3 | 0.8 |
| H14 | 2.078 | -0.746 | -2.409 | -0.1 | -4.8 | 12.7 |
| H15 | 0.571 | 0.119 | 1.533 | -9.4 | 2.5 | 5.1 |
| H16 | 2.269 | -0.186 | 1.269 | -12.7 | -6.8 | -7.1 |
| H17 | 1.073 | -1.534 | 1.092 | 2.5 | 14.0 | 3.5 |
| H18 | -0.285 | -1.207 | -1.940 | 0.7 | -9.0 | -9.4 |
| H19 | -2.341 | -0.529 | -1.274 | 16.6 | 11.9 | 12.7 |
| H20 | -1.012 | 1.382 | 0.821 | -13.9 | -5.7 | -7.8 |
| H21 | -2.578 | 1.527 | 0.022 | -17.9 | 17.5 | -4.6 |
| H22 | -1.727 | -1.113 | 2.487 | -0.3 | 5.7 | -5.5 |
| H23 | -3.825 | -0.906 | 1.321 | 6.8 | 5.1 | 4.4 |
| H24 | -3.114 | 0.800 | 2.893 | -0.4 | 0.8 | -0.2 |

## CC(C)[C@H]1C[C@H]1CC#N

Energy above the relaxed shape: 13.4 kcal/mol

| atom | x (Å) | y (Å) | z (Å) | Fx (kcal/mol/Å) | Fy (kcal/mol/Å) | Fz (kcal/mol/Å) |
| --- | --- | --- | --- | --- | --- | --- |
| C1 | -0.868 | 1.304 | -1.195 | 54.4 | 181.1 | 119.9 |
| C2 | -0.298 | 0.960 | 0.235 | -9.4 | -16.9 | -21.8 |
| C3 | 0.070 | 2.163 | 1.097 | -3.7 | 3.6 | -10.9 |
| C4 | 0.905 | 0.063 | 0.070 | 0.5 | -1.0 | 3.1 |
| C5 | 1.306 | -0.889 | 1.163 | 1.5 | -0.2 | 0.1 |
| C6 | 0.809 | -1.422 | -0.153 | 0.0 | 0.2 | 0.3 |
| C7 | -0.514 | -2.152 | -0.193 | 0.0 | -0.3 | 0.2 |
| C8 | -1.089 | -2.181 | -1.540 | -0.1 | -0.1 | -0.2 |
| N9 | -1.523 | -2.198 | -2.612 | 0.0 | 0.2 | 0.1 |
| H10 | -1.117 | 0.560 | -1.744 | -37.2 | -112.4 | -81.2 |
| H11 | -0.071 | 1.975 | -1.655 | -20.2 | -25.0 | 1.0 |
| H12 | -1.705 | 2.051 | -1.000 | 13.8 | -27.2 | -12.8 |
| H13 | -1.083 | 0.404 | 0.757 | 1.1 | -0.7 | 2.4 |
| H14 | 0.441 | 1.852 | 2.073 | -0.4 | -1.8 | -0.9 |
| H15 | -0.791 | 2.814 | 1.247 | 0.1 | 0.2 | 0.2 |
| H16 | 0.852 | 2.751 | 0.611 | -0.2 | 0.0 | 0.5 |
| H17 | 1.724 | 0.538 | -0.457 | 0.1 | 0.2 | -0.2 |
| H18 | 0.630 | -0.967 | 2.005 | 0.0 | 0.0 | 0.0 |
| H19 | 2.350 | -1.010 | 1.408 | -0.3 | -0.2 | 0.0 |
| H20 | 1.556 | -1.847 | -0.810 | 0.1 | 0.1 | 0.1 |
| H21 | -1.237 | -1.689 | 0.476 | -0.1 | 0.0 | 0.1 |
| H22 | -0.384 | -3.182 | 0.139 | -0.1 | 0.2 | -0.1 |

## C#CC/C=C(\C1CCC1)C1CC1

Energy above the relaxed shape: 5.8 kcal/mol

| atom | x (Å) | y (Å) | z (Å) | Fx (kcal/mol/Å) | Fy (kcal/mol/Å) | Fz (kcal/mol/Å) |
| --- | --- | --- | --- | --- | --- | --- |
| C1 | 2.551 | 2.518 | 3.040 | -0.5 | -0.4 | -1.6 |
| C2 | 2.230 | 2.198 | 1.923 | 0.6 | 0.6 | 2.2 |
| C3 | 1.845 | 1.781 | 0.573 | 0.2 | -0.6 | -0.1 |
| C4 | 1.476 | 0.322 | 0.526 | -0.7 | -0.2 | -0.4 |
| C5 | 0.382 | -0.217 | -0.031 | 0.7 | 0.4 | -0.5 |
| C6 | -0.659 | 0.579 | -0.760 | 4.9 | 9.0 | -12.6 |
| C7 | -0.714 | 0.509 | -2.352 | -72.7 | -95.5 | 75.2 |
| C8 | -2.285 | 0.643 | -2.168 | 14.1 | 8.5 | -6.6 |
| C9 | -2.157 | 0.182 | -0.701 | 9.9 | -0.5 | -10.7 |
| C10 | 0.159 | -1.690 | 0.006 | 0.2 | -0.3 | -0.1 |
| C11 | -0.677 | -2.289 | 1.110 | -0.7 | -0.3 | -0.1 |
| C12 | 0.797 | -2.575 | 1.036 | -0.4 | 0.5 | -0.2 |
| H13 | 2.833 | 2.806 | 4.022 | -0.1 | 0.0 | 0.0 |
| H14 | 2.692 | 1.962 | -0.094 | 0.1 | 0.1 | -0.2 |
| H15 | 1.033 | 2.413 | 0.223 | -0.4 | 0.3 | -0.2 |
| H16 | 2.201 | -0.339 | 0.985 | 0.1 | 0.1 | 0.0 |
| H17 | -0.580 | 1.637 | -0.513 | -0.4 | 0.0 | 2.9 |
| H18 | -0.520 | -0.561 | -2.626 | 2.6 | 22.8 | -1.6 |
| H19 | -0.192 | 1.161 | -2.904 | 42.6 | 54.8 | -45.0 |
| H20 | -2.555 | 1.696 | -2.230 | -3.3 | 0.7 | 0.8 |
| H21 | -2.932 | 0.071 | -2.828 | 1.6 | 0.0 | -0.6 |
| H22 | -2.270 | -0.897 | -0.621 | -0.2 | -0.6 | 0.1 |
| H23 | -2.776 | 0.663 | 0.054 | 0.9 | 0.6 | -1.0 |
| H24 | 0.010 | -2.146 | -0.966 | 0.0 | 0.1 | 0.1 |
| H25 | -1.009 | -1.614 | 1.885 | 0.1 | -0.1 | 0.0 |
| H26 | -1.370 | -3.079 | 0.857 | 0.4 | 0.5 | 0.2 |
| H27 | 1.105 | -3.560 | 0.723 | 0.2 | -0.3 | 0.0 |
| H28 | 1.425 | -2.118 | 1.785 | 0.1 | -0.1 | 0.0 |